**Calculated tautomers (isolated molecules, 298.15 K, machine-learned potential, ±2 kJ/mol)**

| tautomer A | tautomer B | ΔH (A to B) (kJ/mol) | ΔG (A to B) (kJ/mol) | B at equilibrium (%) |
| --- | --- | --- | --- | --- |
| CC(=O)CC(C=O)CNC(C)=O | C=C(O)CC(=CO)CNC(C)=O | 85 | 85 | <1 |
| CC(=O)CC(C=O)CNC(C)=O | C=C(O)CC(C=O)CNC(=C)O | 166 | 170 | <1 |
| CC(=O)CC(C=O)CNC(C)=O | C=C(O)CC(C=O)CN=C(C)O | 116 | 117 | <1 |
| CC(=O)CC(C=O)CNC(C)=O | C=C(O)NCC(C=C(C)O)=CO | 177 | 176 | <1 |
| CC(=O)CC(C=O)Cc1ccco1 | C=C(O)CC(=CO)Cc1ccco1 | 79 | 83 | <1 |
| CC(=O)CC(C=O)Cc1ccco1 | C=C(O)CC(C=O)Cc1ccco1 | 52 | 56 | <1 |
| CC(=O)CC(C=O)Cc1ccco1 | CC(=O)CC(=CO)Cc1ccco1 | 21 | 26 | <1 |
| CC(=O)CC(C=O)Cc1ccco1 | CC(O)=CC(=CO)Cc1ccco1 | 65 | 68 | <1 |
| CC(=O)CC(C=O)c1ccc([N+](=O)[O-])cc1 | CC(O)=CC(C=O)c1ccc([N+](=O)[O-])cc1 | 40 | 45 | <1 |
| CC(=O)CC(C=O)c1ccc([N+](=O)[O-])cc1 | CC(=O)CC(=CO)c1ccc([N+](=O)[O-])cc1 | 14 | 18 | <1 |
| CC(=O)CC(C=O)c1ccc([N+](=O)[O-])cc1 | C=C(O)CC(C=O)c1ccc([N+](=O)[O-])cc1 | 50 | 56 | <1 |
| CC(=O)CC(C=O)c1ccc([N+](=O)[O-])cc1 | CC(O)=CC(=CO)c1ccc([N+](=O)[O-])cc1 | 42 | 46 | <1 |
| CC(=O)CCC(C)C=O | CC(=O)CCC(C)=CO | 18 | 21 | <1 |
| CC(=O)CCC(C)C=O | C=C(O)CCC(C)=CO | 84 | 90 | <1 |
| CC(=O)CCC(C)C=O | CC(O)=CCC(C)C=O | 34 | 40 | <1 |
| CC(=O)CCC(C)C=O | C=C(O)CCC(C)C=O | 56 | 57 | <1 |
| CC(=O)CCC(C=O)C1CC1 | CC(O)=CCC(C=O)C1CC1 | 35 | 40 | <1 |
| CC(=O)CCC(C=O)C1CC1 | C=C(O)CCC(=CO)C1CC1 | 81 | 84 | <1 |
| CC(=O)CCC(C=O)C1CC1 | C=C(O)CCC(C=O)C1CC1 | 51 | 54 | <1 |
| CC(=O)CCC(C=O)C1CC1 | CC(=O)CCC(=CO)C1CC1 | 19 | 24 | <1 |
| CC(=O)CCC(C=O)S(C)=O | CC(=O)CCC(=CO)S(C)=O | 0 | 4 | 15 |
| CC(=O)CCC(C=O)S(C)=O | CC(O)=CCC(=CO)S(C)=O | 48 | 55 | <1 |
| CC(=O)CCC(C=O)S(C)=O | CC(O)=CCC(C=O)S(C)=O | 28 | 32 | <1 |
| CC(=O)CCC(C=O)S(C)=O | C=C(O)CCC(=CO)S(C)=O | 62 | 66 | <1 |
| CC(=O)CCC(C=O)c1ccc(F)cc1 | CC(=O)CCC(=CO)c1ccc(F)cc1 | 10 | 15 | <1 |
| CC(=O)CCC(C=O)c1ccc(F)cc1 | C=C(O)CCC(=CO)c1ccc(F)cc1 | 66 | 73 | <1 |
| CC(=O)CCC(C=O)c1ccc(F)cc1 | C=C(O)CCC(C=O)c1ccc(F)cc1 | 50 | 53 | <1 |
| CC(=O)CCC(C=O)c1ccc(F)cc1 | CC(O)=CCC(=CO)c1ccc(F)cc1 | 65 | 70 | <1 |
| CC(=O)CCC(C=O)c1ccc([N+](=O)[O-])cc1 | CC(O)=CCC(=CO)c1ccc([N+](=O)[O-])cc1 | 59 | 64 | <1 |
| CC(=O)CCC(C=O)c1ccc([N+](=O)[O-])cc1 | C=C(O)CCC(=CO)c1ccc([N+](=O)[O-])cc1 | 62 | 70 | <1 |
| CC(=O)CCC(C=O)c1ccc([N+](=O)[O-])cc1 | CC(O)=CCC(C=O)c1ccc([N+](=O)[O-])cc1 | 50 | 50 | <1 |
| CC(=O)CCC(C=O)c1ccc([N+](=O)[O-])cc1 | CC(=O)CCC(=CO)c1ccc([N+](=O)[O-])cc1 | 6 | 11 | 1 |
| CC(=O)CCCC=O | C=C(O)CCC=CO | 90 | 92 | <1 |
| CC(=O)CCCC=O | CC(O)=CCCC=O | 49 | 49 | <1 |
| CC(=O)CCCC=O | C=C(O)CCCC=O | 51 | 58 | <1 |
| CC(=O)CCCC=O | CC(=O)CCC=CO | 22 | 26 | <1 |
| CC(=O)NC(C=O)Cc1ccc(C)cc1 | C=C(O)NC(C=O)Cc1ccc(C)cc1 | 108 | 111 | <1 |
| CC(=O)NC(C=O)Cc1ccc(C)cc1 | CC(O)=NC(=CO)Cc1ccc(C)cc1 | 69 | 72 | <1 |
| CC(=O)NC(C=O)Cc1ccc(C)cc1 | C=C(O)NC(=CO)Cc1ccc(C)cc1 | 129 | 133 | <1 |
| CC(=O)NC(C=O)Cc1ccc(C)cc1 | CC(=O)NC(=CO)Cc1ccc(C)cc1 | 13 | 16 | <1 |
| CC(=O)NCCC=O | CC(=O)NCC=CO | 21 | 26 | <1 |
| CC(=O)NCCC=O | C=C(O)NCCC=O | 112 | 117 | <1 |
| CC(=O)NCCC=O | CC(O)=NCCC=O | 58 | 60 | <1 |
| CC(=O)NCCC=O | C=C(O)NCC=CO | 137 | 142 | <1 |
| CC(=O)OC(C=O)CC1CCC1 | CC(=O)OC(=CO)CC1CCC1 | 28 | 30 | <1 |
| CC(=O)OC(C=O)CC1CCC1 | C=C(O)OC(=CO)CC1CCC1 | 132 | 135 | <1 |
| CC(=O)OC(C=O)CC1CCC1 | C=C(O)OC(C=O)CC1CCC1 | 110 | 114 | <1 |